Proton affinities (calculated, gas phase, 298.15 K, machine-learned potential, ±3 kJ/mol)

**Cc1nc2nsnc2cc1[N+](=O)[O-]**

ion formed: atom, proton affinity (kJ/mol)
- Cc1[nH+]c2nsnc2cc1[N+](=O)[O-]: N, 876
- Cc1nc2[nH+]snc2cc1[N+](=O)[O-]: N, 827
- Cc1nc2ns[nH+]c2cc1[N+](=O)[O-]: N, 807

**Cc1nc[nH]c1CNc1nccc2ccccc12**

- Cc1[nH+]c[nH]c1CNc1nccc2ccccc12: N, 1017
- Cc1nc[nH]c1C[NH2+]c1nccc2ccccc12: N, 905

**Cc1ncc(C(C=Cc2ccno2)CCc2ccccn2)o1**

- Cc1ncc(C(C=Cc2ccno2)CCc2cccc[nH+]2)o1: N, 1000
- Cc1[nH+]cc(C(C=Cc2ccno2)CCc2ccccn2)o1: N, 952

**Cc1ncc(C(N)=O)cc1N=CC1CC(O)C1**

- Cc1[nH+]cc(C(N)=O)cc1N=CC1CC(O)C1: N, 956
- Cc1ncc(C(N)=O)cc1[NH+]=CC1CC(O)C1: N, 951
- Cc1ncc(C(N)=[OH+])cc1N=CC1CC(O)C1: O, 889

**Cc1ncc(CC2CCCC(NO)CC2)c(C(F)F)n1**

- Cc1nc(C(F)F)c(CC2CCCC(NO)CC2)c[nH+]1: N, 918
- Cc1ncc(CC2CCCC([NH2+]O)CC2)c(C(F)F)n1: N, 910
- Cc1ncc(CC2CCCC(N[OH2+])CC2)c(C(F)F)n1: O, 783